Calculated vibrations (isolated molecules, harmonic):

**C[C@@H](c1nccnn1)[C@@H]1C[C@H]2CCCC[C@@H]2C[C@@H]1Br, C15H22BrN3**

Harmonic vibrations (cm^-1): 30, 35, 39, 58, 82, 99, 142, 159, 183, 204, 218, 248, 254, 289, 321, 330, 338, 372, 386, 428, 444, 454, 499, 525, 558, 566, 590, 635, 677, 695, 777, 825, 834, 836, 859, 872, 882, 883, 904, 933, 952, 974, 984, 1003, 1006, 1023, 1048, 1065, 1067, 1072, 1085, 1103, 1106, 1114, 1120, 1139, 1149, 1152, 1161, 1179, 1210, 1224, 1238, 1256, 1274, 1289, 1297, 1308, 1316, 1322, 1332, 1339, 1347, 1363, 1369, 1377, 1381, 1384, 1390, 1400, 1401, 1408, 1412, 1419, 1448, 1480, 1484, 1490, 1492, 1494, 1504, 1506, 1515, 1573, 1599, 2979, 2997, 3000, 3008, 3015, 3018, 3023, 3024, 3030, 3039, 3060, 3062, 3074, 3075, 3079, 3085, 3086, 3116, 3125, 3136, 3175, 3206
Zero-point energy: 9.672 eV
Entropy at 298.15 K (vibrations below 60 cm^-1 counted as 60): 566.6 J/(mol K)
Rotational constants (GHz): 0.379, 0.216, 0.160

**C[C@@H](c1nccs1)[C@@H]1CCc2sccc2[C@H]1S[C@H]1CCN[C@@H]1Cl, C17H21ClN2S3**

Harmonic vibrations (cm^-1): 17, 32, 34, 44, 53, 69, 94, 111, 123, 150, 176, 189, 206, 214, 226, 230, 248, 269, 290, 305, 326, 366, 381, 398, 417, 428, 466, 483, 499, 538, 568, 593, 606, 626, 632, 647, 659, 705, 709, 730, 733, 748, 762, 780, 790, 842, 850, 858, 892, 897, 902, 904, 908, 942, 949, 962, 987, 1004, 1009, 1039, 1053, 1056, 1075, 1086, 1102, 1117, 1125, 1140, 1155, 1170, 1188, 1196, 1204, 1216, 1235, 1236, 1246, 1256, 1269, 1277, 1286, 1294, 1312, 1317, 1334, 1350, 1350, 1353, 1370, 1388, 1394, 1403, 1417, 1419, 1458, 1471, 1485, 1490, 1491, 1495, 1505, 1518, 1526, 1535, 1598, 3008, 3018, 3022, 3029, 3033, 3039, 3058, 3059, 3078, 3084, 3112, 3112, 3118, 3126, 3136, 3183, 3215, 3222, 3251, 3263, 3582
Zero-point energy: 9.691 eV
Entropy at 298.15 K (vibrations below 60 cm^-1 counted as 60): 643.5 J/(mol K)
Rotational constants (GHz): 0.288, 0.172, 0.132

**C[C@@H](c1nccs1)[C@@H]1CCc2sccc2[C@H]1S[C@H]1CCN[C@H]1Cl, C17H21ClN2S3**

Harmonic vibrations (cm^-1): 23, 31, 42, 53, 56, 65, 85, 106, 118, 132, 143, 164, 193, 200, 221, 228, 239, 259, 280, 289, 343, 355, 367, 418, 424, 445, 471, 493, 510, 526, 545, 595, 604, 607, 627, 652, 686, 691, 700, 729, 736, 744, 775, 781, 792, 849, 855, 864, 866, 891, 892, 903, 908, 944, 948, 974, 994, 1002, 1022, 1042, 1044, 1050, 1073, 1092, 1104, 1112, 1119, 1141, 1156, 1179, 1184, 1187, 1208, 1217, 1237, 1240, 1254, 1256, 1274, 1284, 1292, 1298, 1300, 1314, 1333, 1339, 1349, 1359, 1373, 1386, 1391, 1398, 1417, 1419, 1454, 1473, 1483, 1491, 1496, 1497, 1506, 1510, 1533, 1537, 1596, 2998, 3023, 3030, 3035, 3039, 3053, 3056, 3062, 3075, 3076, 3084, 3096, 3109, 3124, 3132, 3153, 3211, 3228, 3252, 3264, 3581
Zero-point energy: 9.679 eV
Entropy at 298.15 K (vibrations below 60 cm^-1 counted as 60): 652.8 J/(mol K)
Rotational constants (GHz): 0.211, 0.180, 0.116